**Length of the C#C bond by substituent, calculated (gas phase)**

substituent: molecule; length of the C#C bond (Å)
benzyl: C(#CCCc1ccccc1)CCc1ccccc1; 1.207
methylthio: CSCC#CCCc1ccccc1; 1.207
nitro: O=[N+]([O-])CC#CCCc1ccccc1; 1.205
cyclopropyl: C(#CCC1CC1)CCc1ccccc1; 1.207
chloro: ClCC#CCCc1ccccc1; 1.206
aminomethyl: NCCC#CCCc1ccccc1; 1.207
methoxy: COCC#CCCc1ccccc1; 1.207
fluoro: FCC#CCCc1ccccc1; 1.206
methyl: CCC#CCCc1ccccc1; 1.207
hydroxymethyl: OCCC#CCCc1ccccc1; 1.208
methoxycarbonyl: COC(=O)CC#CCCc1ccccc1; 1.206
ethyl: CCCC#CCCc1ccccc1; 1.207
vinyl: C=CCC#CCCc1ccccc1; 1.207
trifluoromethyl: FC(F)(F)CC#CCCc1ccccc1; 1.205
phenyl: C(#CCc1ccccc1)CCc1ccccc1; 1.207
carbamoyl: NC(=O)CC#CCCc1ccccc1; 1.207
cyano: N#CCC#CCCc1ccccc1; 1.205
acetyl: CC(=O)CC#CCCc1ccccc1; 1.206
mercapto: SCC#CCCc1ccccc1; 1.207
dimethylamino: CN(C)CC#CCCc1ccccc1; 1.208